A relaxed molecule, calculated positions (Å). Atoms in the order of the SMILES, hydrogens last

## CC(=O)OCC(=S)c1ccco1

atom x y z
C1 2.703 -1.125 -2.818
C2 1.938 -0.245 -1.881
O3 2.400 0.611 -1.175
O4 0.616 -0.535 -1.931
C5 -0.185 0.150 -0.989
C6 -0.172 -0.500 0.378
S7 0.738 -1.799 0.744
C8 -1.041 0.125 1.344
C9 -1.315 -0.130 2.660
C10 -2.266 0.844 3.069
C11 -2.503 1.621 1.978
O12 -1.773 1.205 0.921
H13 2.239 -1.121 -3.800
H14 2.670 -2.144 -2.436
H15 3.730 -0.785 -2.876
H16 0.142 1.185 -0.890
H17 -1.198 0.137 -1.384
H18 -0.877 -0.919 3.241
H19 -2.713 0.956 4.039
H20 -3.136 2.473 1.807

Double bonds: C2=O3, C6=S7
Aromatic bonds: C8:C9, C8:O12, C9:C10, C10:C11, C11:O12